Reaction enthalpies from bond strengths, calculated (gas phase, 298.15 K, bond dissociation enthalpies in kJ/mol, ±1.9 kJ/mol)

CC=CC1CC1 + N → NCC=CC1CC1 + [H][H]
Broken: C-H in CC=CC1CC1 356, N-H in N 449
Formed: C-N in NCC=CC1CC1 288, H-H in [H][H] 435
ΔH = 805 - 723 = 82 kJ/mol

CC=CCC(F)(F)F + [H][H] → C=CC + CC(F)(F)F
Broken: C-C in CC=CCC(F)(F)F 436, H-H in [H][H] 435
Formed: C-H in C=CC 465, C-H in CC(F)(F)F 444
ΔH = 871 - 909 = -38 kJ/mol